# Calculated vibrations of OCC/C=C/C=C/C=C/C1CCC1, C12H18O (isolated molecules, harmonic)

Vibrational wavenumbers, cm⁻¹: 24, 43, 51, 56, 106, 121, 152, 173, 205, 226, 250, 296, 338, 356, 392, 434, 442, 485, 538, 566, 649, 780, 802, 804, 845, 876, 894, 913, 924, 938, 946, 953, 990, 992, 1003, 1027, 1038, 1090, 1094, 1117, 1154, 1164, 1189, 1204, 1210, 1218, 1233, 1256, 1257, 1261, 1268, 1283, 1298, 1321, 1325, 1327, 1338, 1364, 1379, 1406, 1430, 1480, 1482, 1491, 1517, 1520, 1644, 1692, 1698, 3004, 3036, 3054, 3055, 3061, 3069, 3091, 3106, 3115, 3118, 3120, 3129, 3135, 3136, 3137, 3142, 3147, 3798
Zero-point energy: 171.3 kcal/mol
Entropy at 298.15 K (vibrations below 60 cm^-1 counted as 60): 505.1 J/(mol K)
Rotational constants (GHz): 3.214, 0.170, 0.165